Isomers, computed (gas phase, 298.15 K)

C7H17NO2Si (±0.9 kJ/mol):

isomer                             enthalpy above the lowest of these (kJ/mol)
C[Si](C)(C)[C@@](N)(O)C[C@@H]1CO1  0.0
C[Si](C)(C)[C@@](N)(O)C[C@H]1CO1   0.3

C7H14O2Si (±1.9 kJ/mol):

isomer                          enthalpy above the lowest of these (kJ/mol)
C[Si](C)(C)/C=C/C(=O)CO         0.0
C[Si](C)(C)[C@@H](O)/C=C/C=O    24.1
C[Si](C)(C)C(=O)/C=C/CO         43.9
C=C(C)[C@@H](O)CC(=O)C[SiH3]    103.1
O=C(C[SiH3])[C@@H](O)C1CCC1     131.9
C=C(C)CC(=O)C[C@@H](O)[SiH3]    131.9
O=C(C[SiH3])C[C@@H](O)C1CC1     136.3
CC(C)[C@@H](O)/C=C/C(=O)[SiH3]  150.5

C10H12OS (±0.9 kJ/mol):

isomer                      enthalpy above the lowest of these (kJ/mol)
S[C@@H]1CC[C@H]1Oc1ccccc1   0.0
S[C@@H]1CC[C@@H]1Oc1ccccc1  2.8